# Conformers of CS/C=C/C=C/C1CC1 (calculated, isolated molecules, atoms numbered as in the SMILES, hydrogens last, machine-learned potential, ±0.4 kJ/mol)

| conformer | shape | ΔE (kJ/mol) |
| --- | --- | --- |
| 1 | C1-S2-C3-C4 -146°; C3-C4-C5-C6 179°; C5-C6-C7-C8 145° | 0.0 |
| 2 | C1-S2-C3-C4 149°; C3-C4-C5-C6 -179°; C5-C6-C7-C8 -89° | 5.1 |
| 3 | C1-S2-C3-C4 151°; C3-C4-C5-C6 -178°; C5-C6-C7-C8 93° | 5.2 |
| 4 | C1-S2-C3-C4 -180°; C3-C4-C5-C6 -180°; C5-C6-C7-C8 34° | 8.5 |
| 5 | C1-S2-C3-C4 -145°; C3-C4-C5-C6 31°; C5-C6-C7-C8 -144° | 10.9 |